Bond dissociation enthalpy by substituent (computed, isolated molecules, 298.15 K, ±2 kJ/mol)

substituent,molecule,product,bond dissociation enthalpy (kJ/mol)
dimethylphosphino,CP(C)NCC(=O)O,[CH2]NP(C)C + O=[C]O,353.9
tert-butyl,CC(C)(C)NCC(=O)O,[CH2]NC(C)(C)C + O=[C]O,356.2
isopropyl,CC(C)NCC(=O)O,[CH2]NC(C)C + O=[C]O,356.6
nitro,O=C(O)CN[N+](=O)[O-],O=[C]O + [CH2]N[N+](=O)[O-],357.5
ethynyl,C#CNCC(=O)O,C#CN[CH2] + O=[C]O,357.8
methylthio,CSNCC(=O)O,[CH2]NSC + O=[C]O,358.2
cyanomethyl,N#CCNCC(=O)O,[CH2]NCC#N + O=[C]O,359.8
carboxy,O=C(O)CNC(=O)O,O=[C]O + [CH2]NC(=O)O,361.0
fluoromethyl,O=C(O)CNCF,O=[C]O + [CH2]NCF,361.2
carbamoyl,NC(=O)NCC(=O)O,[CH2]NC(N)=O + O=[C]O,362.2
methylsulfonyl,CS(=O)(=O)NCC(=O)O,[CH2]NS(C)(=O)=O + O=[C]O,364.9
phenoxy,O=C(O)CNOc1ccccc1,O=[C]O + [CH2]NOc1ccccc1,367.4

substituent,molecule,product,bond dissociation enthalpy (kJ/mol)
H,CCCCOS(=O)(=O)O,[CH2]CC + [CH2]OS(=O)(=O)O,387.3
bromo,O=S(=O)(O)OCCCCBr,[CH2]OS(=O)(=O)O + [CH2]CCBr,393.9
phenyl,O=S(=O)(O)OCCCCc1ccccc1,[CH2]OS(=O)(=O)O + [CH2]CCc1ccccc1,400.7
cyano,N#CCCCCOS(=O)(=O)O,[CH2]CCC#N + [CH2]OS(=O)(=O)O,403.1
aminomethyl,NCCCCCOS(=O)(=O)O,[CH2]CCCN + [CH2]OS(=O)(=O)O,411.7
methylsulfonyl,CS(=O)(=O)CCCCOS(=O)(=O)O,[CH2]CCS(C)(=O)=O + [CH2]OS(=O)(=O)O,415.3
acetyl,CC(=O)CCCCOS(=O)(=O)O,[CH2]CCC(C)=O + [CH2]OS(=O)(=O)O,416.8
carbamoyl,NC(=O)CCCCOS(=O)(=O)O,[CH2]CCC(N)=O + [CH2]OS(=O)(=O)O,418.1